Computed reaction thermochemistry (isolated molecules, 298.15 K, from a machine-learned potential, ±4 kJ/mol)

reaction: type | ΔH (kJ/mol) | Gibbs energy of reaction (kJ/mol)
CC(=O)Oc1cccc2ccc(CN)cc12 + O ⇌ CC(=O)O + NCc1ccc2cccc(O)c2c1: hydrolysis of the C(=O)-O bond | -10 | -15